Conformers, computed (gas phase, atoms numbered as in the SMILES, hydrogens last, ±0.1 kcal/mol)

FC(F)(F)CC(=S)OC[C@H]1CO1

conformer,shape,energy above the lowest (kcal/mol)
1,F1-C2-C5-C6 61°; C2-C5-C6-S7 98°; C5-C6-O8-C9 178°; C6-O8-C9-C10 -180°; O8-C9-C10-C11 -151°,0.00
2,F1-C2-C5-C6 63°; C2-C5-C6-S7 100°; C5-C6-O8-C9 178°; C6-O8-C9-C10 -179°; O8-C9-C10-C11 93°,0.62
3,F1-C2-C5-C6 -61°; C2-C5-C6-S7 -102°; C5-C6-O8-C9 -179°; C6-O8-C9-C10 -85°; O8-C9-C10-C11 -145°,0.64
4,F1-C2-C5-C6 -61°; C2-C5-C6-S7 -102°; C5-C6-O8-C9 -179°; C6-O8-C9-C10 177°; O8-C9-C10-C11 93°,0.70
5,F1-C2-C5-C6 62°; C2-C5-C6-S7 -98°; C5-C6-O8-C9 -179°; C6-O8-C9-C10 81°; O8-C9-C10-C11 77°,0.93

FC(F)(F)CC(=S)OCOC(F)(F)F

conformer,shape,energy above the lowest (kcal/mol)
1,F1-C2-C5-C6 -60°; C2-C5-C6-S7 -101°; C5-C6-O8-C9 179°; C6-O8-C9-O10 -80°; O8-C9-O10-C11 -74°,0.00
2,F1-C2-C5-C6 -60°; C2-C5-C6-S7 -97°; C5-C6-O8-C9 -178°; C6-O8-C9-O10 -178°; O8-C9-O10-C11 -89°,0.10
3,F1-C2-C5-C6 -68°; C2-C5-C6-S7 -110°; C5-C6-O8-C9 -179°; C6-O8-C9-O10 76°; O8-C9-O10-C11 72°,0.35
4,F1-C2-C5-C6 -178°; C2-C5-C6-S7 -98°; C5-C6-O8-C9 180°; C6-O8-C9-O10 -82°; O8-C9-O10-C11 168°,1.49
5,F1-C2-C5-C6 180°; C2-C5-C6-S7 -99°; C5-C6-O8-C9 -175°; C6-O8-C9-O10 81°; O8-C9-O10-C11 -167°,1.75

FC(F)(F)CC(=S)OCS

conformer,shape,energy above the lowest (kcal/mol)
1,F1-C2-C5-C6 179°; C2-C5-C6-S7 -102°; C5-C6-O8-C9 -179°; C6-O8-C9-S10 -83°; O8-C9-S10-H15 82°,0.00
2,F1-C2-C5-C6 -59°; C2-C5-C6-S7 96°; C5-C6-O8-C9 177°; C6-O8-C9-S10 -81°; O8-C9-S10-H15 82°,0.20
3,F1-C2-C5-C6 -64°; C2-C5-C6-S7 -105°; C5-C6-O8-C9 180°; C6-O8-C9-S10 -78°; O8-C9-S10-H15 -83°,0.83
4,F1-C2-C5-C6 -179°; C2-C5-C6-S7 -95°; C5-C6-O8-C9 -176°; C6-O8-C9-S10 77°; O8-C9-S10-H15 79°,0.88
5,F1-C2-C5-C6 180°; C2-C5-C6-S7 -98°; C5-C6-O8-C9 -177°; C6-O8-C9-S10 -178°; O8-C9-S10-H15 -74°,1.70

FC(F)(F)COC(=S)COc1ccccc1

conformer,shape,energy above the lowest (kcal/mol)
1,F1-C2-C5-O6 -61°; C2-C5-O6-C7 -180°; C5-O6-C7-S8 -3°; O6-C7-C9-O10 -24°; C7-C9-O10-C11 -68°,0.00
2,F1-C2-C5-O6 -61°; C2-C5-O6-C7 179°; C5-O6-C7-S8 -2°; O6-C7-C9-O10 170°; C7-C9-O10-C11 -78°,0.55
3,F1-C2-C5-O6 -59°; C2-C5-O6-C7 -103°; C5-O6-C7-S8 -4°; O6-C7-C9-O10 -19°; C7-C9-O10-C11 -71°,0.93
4,F1-C2-C5-O6 -180°; C2-C5-O6-C7 -179°; C5-O6-C7-S8 -2°; O6-C7-C9-O10 -42°; C7-C9-O10-C11 174°,1.77

FC(F)(F)COC(=S)C[SiH3]

conformer,shape,energy above the lowest (kcal/mol)
1,F1-C2-C5-O6 -60°; C2-C5-O6-C7 -177°; C5-O6-C7-S8 -1°; O6-C7-C9-Si10 -87°,0.00
2,F1-C2-C5-O6 179°; C2-C5-O6-C7 -104°; C5-O6-C7-S8 -4°; O6-C7-C9-Si10 -87°,0.95
3,F1-C2-C5-O6 -61°; C2-C5-O6-C7 108°; C5-O6-C7-S8 2°; O6-C7-C9-Si10 -89°,1.23

FC(F)(F)COC(=S)Cc1ccc(Cl)cc1

conformer,shape,energy above the lowest (kcal/mol)
1,F1-C2-C5-O6 -179°; C2-C5-O6-C7 -180°; C5-O6-C7-S8 -2°; O6-C7-C9-C10 -78°; C7-C9-C10-C11 -92°,0.00
2,F1-C2-C5-O6 -58°; C2-C5-O6-C7 -179°; C5-O6-C7-S8 3°; O6-C7-C9-C10 80°; C7-C9-C10-C11 96°,0.04
3,F1-C2-C5-O6 60°; C2-C5-O6-C7 -103°; C5-O6-C7-S8 -8°; O6-C7-C9-C10 -77°; C7-C9-C10-C11 -89°,1.13
4,F1-C2-C5-O6 61°; C2-C5-O6-C7 109°; C5-O6-C7-S8 0°; O6-C7-C9-C10 -74°; C7-C9-C10-C11 -80°,1.33
5,F1-C2-C5-O6 -61°; C2-C5-O6-C7 -105°; C5-O6-C7-S8 -1°; O6-C7-C9-C10 80°; C7-C9-C10-C11 -90°,1.37